Effects of one substituent (computed, gas phase, 298.15 K, from a machine-learned potential, ±0.02 eV)

Bond dissociation enthalpy:

substituent  molecule            product                    bond dissociation enthalpy (eV)
phenyl       CC(C)(CCO)c1ccccc1  [CH3] + C[C](CCO)c1ccccc1  3.281
acetyl       CC(=O)C(C)(C)CCO    C[C](CCO)C(C)=O + [CH3]    3.349
cyano        CC(C)(C#N)CCO       [CH3] + C[C](C#N)CCO       3.443
carbamoyl    CC(C)(CCO)C(N)=O    [CH3] + C[C](CCO)C(N)=O    3.481
amino        CC(C)(N)CCO         [CH3] + C[C](N)CCO         3.593
hydroxy      CC(C)(O)CCO         [CH3] + C[C](O)CCO         3.655
methoxy      COC(C)(C)CCO        CO[C](C)CCO + [CH3]        3.703
ethyl        CCC(C)(C)CCO        CC[C](C)CCO + [CH3]        3.707
methyl       CC(C)(C)CCO         [CH3] + C[C](C)CCO         3.738
acetoxy      CC(=O)OC(C)(C)CCO   C[C](CCO)OC(C)=O + [CH3]   3.742
chloro       CC(C)(Cl)CCO        [CH3] + C[C](Cl)CCO        3.749
bromo        CC(C)(Br)CCO        [CH3] + C[C](Br)CCO        3.775

Imine formation with methylamine with CN:

substituent      molecule                product                      reaction enthalpy (eV)
methylsulfonyl   CS(=O)(=O)C1CCC(=O)CC1  CN=C1CCC(S(C)(=O)=O)CC1 + O  -0.045
cyano            N#CC1CCC(=O)CC1         CN=C1CCC(C#N)CC1 + O         -0.031
methoxycarbonyl  COC(=O)C1CCC(=O)CC1     CN=C1CCC(C(=O)OC)CC1 + O     -0.017
acetoxy          CC(=O)OC1CCC(=O)CC1     CN=C1CCC(OC(C)=O)CC1 + O     -0.015
phenyl           O=C1CCC(c2ccccc2)CC1    CN=C1CCC(c2ccccc2)CC1 + O    -0.013
benzyl           O=C1CCC(Cc2ccccc2)CC1   CN=C1CCC(Cc2ccccc2)CC1 + O   -0.011
hydroxymethyl    O=C1CCC(CO)CC1          CN=C1CCC(CO)CC1 + O          -0.011
ethynyl          C#CC1CCC(=O)CC1         C#CC1CCC(=NC)CC1 + O         -0.007
tert-butyl       CC(C)(C)C1CCC(=O)CC1    CN=C1CCC(C(C)(C)C)CC1 + O    -0.007
cyclopropyl      O=C1CCC(C2CC2)CC1       CN=C1CCC(C2CC2)CC1 + O       -0.007
methyl           CC1CCC(=O)CC1           CN=C1CCC(C)CC1 + O           -0.006
amino            NC1CCC(=O)CC1           CN=C1CCC(N)CC1 + O           -0.006

Proton affinity:

substituent    molecule                     product                          proton affinity (eV)
cyano          CSC1CC(=O)N(C#N)C1           CSC1CC(=[OH+])N(C#N)C1           8.484
nitro          CSC1CC(=O)N([N+](=O)[O-])C1  CSC1CC(=[OH+])N([N+](=O)[O-])C1  8.724
fluoro         CSC1CC(=O)N(F)C1             CSC1CC(=[OH+])N(F)C1             8.887
carboxy        CSC1CC(=O)N(C(=O)O)C1        CSC1CC(=[OH+])N(C(=O)O)C1        8.987
vinyl          C=CN1CC(SC)CC1=O             C=CN1CC(SC)CC1=[OH+]             9.237
mercapto       CSC1CC(=O)N(S)C1             CSC1CC(=[OH+])N(S)C1             9.240
H              CSC1CNC(=O)C1                CSC1CNC(=[OH+])C1                9.246
hydroxymethyl  CSC1CC(=O)N(CO)C1            CSC1CC(=[OH+])N(CO)C1            9.340
methyl         CSC1CC(=O)N(C)C1             CSC1CC(=[OH+])N(C)C1             9.444
ethyl          CCN1CC(SC)CC1=O              CCN1CC(SC)CC1=[OH+]              9.512
dimethylamino  CSC1CC(=O)N(N(C)C)C1         CSC1CC(=[OH+])N(N(C)C)C1         9.713
aminomethyl    CSC1CC(=O)N(CN)C1            CSC1CC(=[OH+])N(CN)C1            9.738